## Geometry, calculated (isolated molecules, Å, at the energy minimum)

47
C16H26N2O2S
H -2.342 1.450 -0.779
H -3.208 -0.964 2.085
H 1.923 1.088 -0.217
C 1.567 -0.132 2.398
H -1.462 -1.256 -1.798
C -1.597 -0.560 -0.969
H -2.764 -2.159 -0.105
O 0.836 -1.911 -0.935
C -2.560 0.942 -2.844
O 3.895 -0.193 2.985
H 3.625 1.319 1.597
C 2.457 -0.438 1.202
C -4.204 0.101 0.473
H 5.808 0.329 1.021
H 5.024 -1.249 0.783
H -4.085 1.947 -4.046
H -1.612 1.380 -3.159
C 4.879 -0.161 0.731
C 3.743 0.226 1.644
H -2.735 0.047 -3.445
S -5.051 1.352 -1.912
H 2.643 -1.517 1.167
H 3.356 -1.428 -1.145
H 0.728 -0.817 2.509
C 2.577 -0.248 3.559
C 2.083 0.006 -0.204
C -3.992 0.151 -1.040
H 2.489 -1.198 4.084
H 2.462 0.562 4.280
H -0.245 0.990 -0.410
C -2.937 -0.434 1.172
C -2.133 -1.341 0.247
H 3.096 0.026 -2.118
H 1.175 0.885 2.328
H -3.422 2.931 -2.735
C -3.714 1.923 -3.025
N 4.485 0.312 -0.597
C -2.564 0.553 -1.375
C 3.276 -0.334 -1.105
N -0.295 0.029 -0.702
H -2.306 0.403 1.482
H 5.241 0.175 -1.252
H -5.061 -0.533 0.701
H -4.184 -0.834 -1.471
H -1.290 -1.799 0.763
C 0.835 -0.721 -0.659
H -4.441 1.102 0.836
SMILES: O=C(N[C@H]1CCC[C@H]2SCC[C@@H]21)[C@@H]1CNC[C@@H]2OCC[C@@H]12